Isomers (computed, gas phase, 298.15 K, machine-learned potential, ±1.4 kJ/mol)

**C5H5ClN2O**

isomer: enthalpy above the lowest of these (kJ/mol)
- N#C[C@@H]1NC(=O)[C@@H]1CCl: 3
- N#C[C@@H]1NC(=O)[C@H]1CCl: 0

**C16H22N4O2**

- NC(=O)[C@@]1(Cc2ccncn2)CCC[C@@]2(/C=N\O)CCC[C@@H]21: 25
- NC(=O)[C@@]1(Cc2ccncn2)CCC[C@@]2(/C=N\O)CCC[C@H]21: 13
- NC(=O)[C@@]1(Cc2ccncn2)CCC[C@@]2(/C=N/O)CCC[C@@H]21: 12
- NC(=O)[C@@]1(Cc2ccncn2)CCC[C@@]2(/C=N/O)CCC[C@H]21: 0

**C19H25N3O2**

- OCCCNc1ccc2cc([C@@H](O)[C@@H]3C[C@H]4CCN[C@@H]43)ccc2n1: 117
- OCCCNc1ccc2cc([C@@H](O)[C@@H]3C[C@@H]4CCN[C@@H]43)ccc2n1: 1
- OCCCNc1ccc2cc([C@@H](O)[C@@H]3C[C@H]4CCN[C@H]43)ccc2n1: 0

**C16H27NO3S3**

- O=C[C@@H]1C[C@@H]2CNCCC[C@H](SCS(=O)(=O)[C@H]3CCCS3)[C@@H]2C1: 17
- O=C[C@@H]1C[C@@H]2CNCCC[C@H](SCS(=O)(=O)[C@@H]3CCCS3)[C@@H]2C1: 13
- O=C[C@@H]1C[C@@H]2CNCCC[C@H](SCS(=O)(=O)[C@H]3CCCS3)[C@H]2C1: 6
- O=C[C@@H]1C[C@@H]2CNCCC[C@H](SCS(=O)(=O)[C@@H]3CCCS3)[C@H]2C1: 0